# Reaction energies, computed (gas phase, 298.15 K, from a machine-learned potential, ±3 kJ/mol)

reaction	type	reaction enthalpy (kJ/mol)
CC(=O)Nc1cccnc1CN + methane, C = CC(=O)Nc1cccnc1C + methylamine, CN	exchange of groups with methane	33
CC(=O)Nc1cccnc1CN + chlorine, ClCl = CC(=O)Nc1c(Cl)ccnc1CN + hydrogen chloride, Cl	chlorination of the aromatic ring	-108
CC(=O)Nc1cccnc1CN + methane, C = ethane, CC + NCc1ncccc1NC=O	exchange of groups with methane	37
CC(=O)Nc1cccnc1CN + chlorine, ClCl = NCc1ncccc1NC(=O)CCl + hydrogen chloride, Cl	chlorination of a saturated carbon	-111
CC(=O)Nc1cccnc1CN + chlorine, ClCl = CC(=O)Nc1cc(Cl)cnc1CN + hydrogen chloride, Cl	chlorination of the aromatic ring	-120
CC(=O)Nc1cccnc1CN + water, O = acetic acid, CC(=O)O + NCc1ncccc1N	hydrolysis of the C(=O)-N bond	10
CC(=O)Nc1cccnc1CN + nitric acid, O[N+](=O)[O-] = CC(=O)Nc1ccc([N+](=O)[O-])nc1CN + water, O	nitration of the aromatic ring with nitric acid	-125
CC(=O)Nc1cccnc1CN + nitric acid, O[N+](=O)[O-] = CC(=O)Nc1cc([N+](=O)[O-])cnc1CN + water, O	nitration of the aromatic ring with nitric acid	-118